Calculated conformers (isolated molecules, atoms numbered as in the SMILES, hydrogens last, ±0.1 kcal/mol)

CCC/C=C/[S@](C)=O:

conformer	shape	ΔE (kcal/mol)
1	C1-C2-C3-C4 -64°; C2-C3-C4-C5 121°; C4-C5-S6-C7 118°	0.00
2	C1-C2-C3-C4 -177°; C2-C3-C4-C5 -119°; C4-C5-S6-C7 118°	0.04
3	C1-C2-C3-C4 66°; C2-C3-C4-C5 -120°; C4-C5-S6-C7 118°	0.04
4	C1-C2-C3-C4 -179°; C2-C3-C4-C5 0°; C4-C5-S6-C7 118°	0.05
5	C1-C2-C3-C4 -62°; C2-C3-C4-C5 -115°; C4-C5-S6-C7 117°	0.51

CCC/C=C\[S@](C)=O:

conformer	shape	ΔE (kcal/mol)
1	C1-C2-C3-C4 68°; C2-C3-C4-C5 -113°; C4-C5-S6-C7 -126°	0.00
2	C1-C2-C3-C4 -179°; C2-C3-C4-C5 -125°; C4-C5-S6-C7 -114°	0.17
3	C1-C2-C3-C4 177°; C2-C3-C4-C5 105°; C4-C5-S6-C7 -116°	0.24
4	C1-C2-C3-C4 -179°; C2-C3-C4-C5 -101°; C4-C5-S6-C7 170°	0.79